## Tautomers (calculated, gas phase, 298.15 K, ±0.6 kcal/mol)

| tautomer A | tautomer B | ΔH (A to B) (kcal/mol) | ΔG (A to B) (kcal/mol) |
| --- | --- | --- | --- |
| O=CC1CCC(=O)C(=[N+]([O-])O)C1 | O=CC1CCC(=O)C([N+](=O)[O-])C1 | -1.3 | -2.2 |
| O=C1CCC(=CO)CC1=[N+]([O-])O | O=CC1CCC(=O)C([N+](=O)[O-])C1 | -8.2 | -9.0 |
| O=C1CCC(=CO)CC1[N+](=O)[O-] | O=CC1CCC(=O)C([N+](=O)[O-])C1 | -6.9 | -6.5 |
| O=CC1CC=C(O)C(=[N+]([O-])O)C1 | O=CC1CCC(=O)C([N+](=O)[O-])C1 | -10.8 | -11.1 |
| C=C(O)C1CCC(O)=C(C(F)(F)F)C1 | CC(=O)C1CCC(=O)C(C(F)(F)F)C1 | -17.3 | -17.5 |
| CC(=O)C1CCC(O)=C(C(F)(F)F)C1 | CC(=O)C1CCC(=O)C(C(F)(F)F)C1 | -6.1 | -6.3 |
| C=C(O)C1CCC(=O)C(C(F)(F)F)C1 | CC(=O)C1CCC(=O)C(C(F)(F)F)C1 | -11.0 | -11.1 |
| C=C(O)C1CC=C(O)C(C(F)(F)F)C1 | CC(=O)C1CCC(=O)C(C(F)(F)F)C1 | -19.6 | -19.7 |
| COc1cccc2c1=NC(=C(N)O)C=2 | COc1cccc2cc(C(N)=O)[nH]c12 | -26.3 | -27.1 |
| COc1cccc2cc(C(=N)O)[nH]c12 | COc1cccc2cc(C(N)=O)[nH]c12 | -12.7 | -13.4 |
| COc1cccc2c1=NC(C(=N)O)C=2 | COc1cccc2cc(C(N)=O)[nH]c12 | -44.1 | -44.7 |
| COc1cccc2c1=NC(C(N)=O)C=2 | COc1cccc2cc(C(N)=O)[nH]c12 | -30.2 | -30.6 |
| O=C1C=CN=NC1CC1CCOC1 | Oc1ccnnc1CC1CCOC1 | -29.0 | -27.0 |
| O=c1cc[nH]nc1CC1CCOC1 | Oc1ccnnc1CC1CCOC1 | 0.8 | 2.3 |